**Calculated conformers (gas phase, atoms numbered as in the SMILES, hydrogens last, machine-learned potential, ±0.1 kcal/mol)**

N[C@@H]1CNC[C@@H]2C[C@H]([N+](=O)[O-])CC[C@H]21:

conformer: shape | energy above the lowest (kcal/mol)
- 1: H15-N1-C2-C3 -61°; C7-C8-N9-O10 -60°; N1 on C2 equatorial; C7 on C6 equatorial; C13 on C14 equatorial; C5 on C6 equatorial; N9 on C8 equatorial; C2 on C14 equatorial | 0.00
- 2: H15-N1-C2-C3 70°; C7-C8-N9-O10 120°; N1 on C2 equatorial; C7 on C6 equatorial; C13 on C14 equatorial; C5 on C6 equatorial; N9 on C8 equatorial; C2 on C14 equatorial | 0.59
- 3: H15-N1-C2-C3 57°; C7-C8-N9-O10 119°; N1 on C2 equatorial; C7 on C6 equatorial; C13 on C14 equatorial; C5 on C6 equatorial; N9 on C8 equatorial; C2 on C14 equatorial | 0.71
- 4: H15-N1-C2-C3 -64°; C7-C8-N9-O10 118° | 5.51
- 5: H15-N1-C2-C3 58°; C7-C8-N9-O10 119° | 6.63

N[C@@H]1CNCN[C@@]1(Br)C(F)(F)F:

- 1: H13-N1-C2-C3 -61°; N6-C7-C9-F10 -167°; N1 on C2 equatorial; Br8 on C7 axial; C9 on C7 equatorial | 0.00
- 2: H13-N1-C2-C3 -170°; N6-C7-C9-F10 -50°; N1 on C2 equatorial; Br8 on C7 axial; C9 on C7 equatorial | 0.78
- 3: H13-N1-C2-C3 57°; N6-C7-C9-F10 -167°; N1 on C2 equatorial; Br8 on C7 axial; C9 on C7 equatorial | 2.52
- 4: H13-N1-C2-C3 -61°; N6-C7-C9-F10 67°; N1 on C2 equatorial; Br8 on C7 axial; C9 on C7 equatorial | 3.92
- 5: H13-N1-C2-C3 78°; N6-C7-C9-F10 -176°; N1 on C2 axial; Br8 on C7 equatorial; C9 on C7 axial | 5.45

N[C@@H]1CNCN[C@]1(Br)C(F)(F)F:

- 1: H13-N1-C2-C3 60°; N6-C7-C9-F10 60°; N1 on C2 axial; Br8 on C7 axial; C9 on C7 equatorial | 0.00
- 2: H13-N1-C2-C3 -72°; N6-C7-C9-F10 65°; N1 on C2 axial; Br8 on C7 axial; C9 on C7 equatorial | 2.13
- 3: H13-N1-C2-C3 -55°; N6-C7-C9-F10 -53°; N1 on C2 axial; Br8 on C7 axial; C9 on C7 equatorial | 3.06
- 4: H13-N1-C2-C3 -172°; N6-C7-C9-F10 -170°; N1 on C2 axial; Br8 on C7 axial; C9 on C7 equatorial | 4.09
- 5: H13-N1-C2-C3 62°; N6-C7-C9-F10 -71°; N1 on C2 equatorial; Br8 on C7 equatorial; C9 on C7 axial | 5.83

N[C@@H]1CNCN[C@@H]1Oc1ccccn1:

- 1: H15-N1-C2-C3 -168°; N6-C7-O8-C9 71°; C7-O8-C9-C10 178°; N1 on C2 equatorial; O8 on C7 axial | 0.00
- 2: H15-N1-C2-C3 56°; N6-C7-O8-C9 74°; C7-O8-C9-C10 175°; N1 on C2 axial; O8 on C7 equatorial | 1.58
- 3: H15-N1-C2-C3 178°; N6-C7-O8-C9 133°; C7-O8-C9-C10 -169°; N1 on C2 equatorial; O8 on C7 axial | 2.60
- 4: H15-N1-C2-C3 -76°; N6-C7-O8-C9 73°; C7-O8-C9-C10 177°; N1 on C2 equatorial; O8 on C7 axial | 2.81
- 5: H15-N1-C2-C3 58°; N6-C7-O8-C9 160°; C7-O8-C9-C10 178°; N1 on C2 axial; O8 on C7 equatorial | 3.72

N[C@@H]1CNCc2ccccc21:

conformer: shape; energy above the lowest (kcal/mol)
- 1: H12-N1-C2-C3 56°; 0.00
- 2: H12-N1-C2-C3 165°; 0.04
- 3: H12-N1-C2-C3 54°; 0.62
- 4: H12-N1-C2-C3 -57°; 1.15
- 5: H12-N1-C2-C3 70°; 1.63

N[C@@H]1CNc2nn[nH]c2[C@]1(O)S(N)(=O)=O:

conformer: shape | energy above the lowest (kcal/mol)
- 1: H16-N1-C2-C3 -88°; C9-C10-O11-H23 -168°; C9-C10-S12-N13 -63°; C10-S12-N13-H24 -44°; hydrogen bond N13-H···N1 2.02 Å | 0.00
- 2: H16-N1-C2-C3 41°; C9-C10-O11-H23 162°; C9-C10-S12-N13 159°; C10-S12-N13-H24 56° | 1.80
- 3: H16-N1-C2-C3 -164°; C9-C10-O11-H23 -63°; C9-C10-S12-N13 -180°; C10-S12-N13-H24 56°; hydrogen bond N13-H···N1 2.21 Å | 2.59
- 4: H16-N1-C2-C3 -54°; C9-C10-O11-H23 -72°; C9-C10-S12-N13 -164°; C10-S12-N13-H24 -136°; hydrogen bond O11-H···O14 2.22 Å | 2.89